## Bond dissociation enthalpy by substituent, computed (gas phase, 298.15 K, ±0.6 kcal/mol)

substituent: molecule; product; bond dissociation enthalpy (kcal/mol)
chloro: CCc1cccc(CCl)c1; CCc1cc[c]c(CCl)c1 + [H]; 113.4
4-cyanophenyl: CCc1cccc(Cc2ccc(C#N)cc2)c1; CCc1cc[c]c(Cc2ccc(C#N)cc2)c1 + [H]; 112.9
hydroxy: CCc1cccc(CO)c1; CCc1cc[c]c(CO)c1 + [H]; 113.0
methylsulfinyl: CCc1cccc(CS(C)=O)c1; CCc1cc[c]c(CS(C)=O)c1 + [H]; 112.8
methoxymethyl: CCc1cccc(CCOC)c1; CCc1cc[c]c(CCOC)c1 + [H]; 112.9

phenyl: CC(=O)OCCCCCc1ccccc1; [CH2]OC(C)=O + [CH2]CCCc1ccccc1; 90.7
fluoro: CC(=O)OCCCCCF; [CH2]OC(C)=O + [CH2]CCCF; 89.3
trifluoromethyl: CC(=O)OCCCCCC(F)(F)F; [CH2]OC(C)=O + [CH2]CCCC(F)(F)F; 88.8
isopropyl: CC(=O)OCCCCCC(C)C; [CH2]OC(C)=O + [CH2]CCCC(C)C; 89.5
methylsulfonyl: CC(=O)OCCCCCS(C)(=O)=O; [CH2]OC(C)=O + [CH2]CCCS(C)(=O)=O; 90.5